**Geometry and vibrations (computed, isolated molecules, Å, at the energy minimum)**

CN[C@@H]1CCN[C@@H]2OCc3occc3[C@H]21, C11H16N2O2

Harmonic vibrations (cm^-1): 52, 74, 122, 144, 164, 201, 228, 254, 280, 314, 319, 388, 409, 427, 442, 471, 530, 573, 581, 611, 660, 743, 748, 773, 799, 843, 884, 896, 913, 940, 964, 985, 1028, 1044, 1049, 1064, 1094, 1096, 1128, 1137, 1140, 1158, 1167, 1175, 1198, 1209, 1220, 1244, 1258, 1276, 1284, 1301, 1317, 1340, 1362, 1376, 1390, 1392, 1412, 1430, 1459, 1468, 1478, 1483, 1496, 1503, 1509, 1513, 1530, 1542, 1668, 2857, 2939, 2987, 2990, 3002, 3020, 3032, 3074, 3092, 3093, 3101, 3119, 3276, 3296, 3503, 3528
Zero-point energy: 703.3 kJ/mol
Entropy at 298.15 K (vibrations below 60 cm^-1 counted as 60): 462.2 J/(mol K)
Rotational constants (GHz): 0.848, 0.564, 0.352

31
C11H16N2O2
H 2.81 1.22 -0.71
H 2.10 -1.13 -2.64
C 1.04 -0.01 -0.43
C -1.24 -1.00 0.21
N 0.28 2.18 1.33
H -0.55 -2.86 -0.86
C -0.10 -0.10 0.59
H -3.58 0.41 2.04
H 2.05 3.11 0.73
O -3.41 -1.55 0.08
O -1.77 1.24 1.74
C -2.68 -2.54 -0.52
C 2.03 1.07 0.04
C 2.60 -1.39 -1.71
H 0.62 0.29 -1.39
N 1.64 -1.32 -0.62
H -3.25 -3.36 -0.92
H 2.51 0.71 0.96
H -1.12 1.63 -0.16
H 2.97 -2.41 -1.80
C -2.51 -0.63 0.51
H 2.08 -1.61 0.24
H 0.33 -0.41 1.54
C -2.92 0.61 1.20
H -3.44 1.29 0.51
H 0.94 2.80 -0.61
H 3.46 -0.72 -1.60
C -1.35 -2.26 -0.47
C 1.34 2.39 0.33
H -0.16 3.06 1.56
C -0.71 1.28 0.81

CN[C@@H]1CCN[C@H]2OCc3occc3[C@@H]12, C11H16N2O2

Harmonic vibrations (cm^-1): 64, 85, 99, 146, 179, 194, 238, 250, 270, 303, 320, 374, 400, 428, 453, 492, 519, 589, 613, 631, 675, 744, 748, 779, 823, 845, 854, 877, 894, 915, 939, 1002, 1021, 1032, 1041, 1063, 1075, 1104, 1120, 1123, 1139, 1152, 1169, 1184, 1198, 1217, 1241, 1254, 1258, 1276, 1283, 1289, 1327, 1348, 1357, 1378, 1391, 1406, 1408, 1424, 1459, 1473, 1486, 1495, 1496, 1506, 1508, 1527, 1529, 1545, 1680, 2922, 2962, 2966, 2972, 2983, 3036, 3043, 3085, 3091, 3101, 3104, 3127, 3254, 3291, 3507, 3578
Zero-point energy: 704.3 kJ/mol
Entropy at 298.15 K (vibrations below 60 cm^-1 counted as 60): 461.4 J/(mol K)
Rotational constants (GHz): 0.885, 0.550, 0.383

31
C11H16N2O2
H 3.35 1.72 0.32
H -2.50 -1.71 2.15
C -0.28 -0.10 -0.57
H -1.34 -1.88 -1.20
C 1.06 0.21 0.09
H 0.47 2.05 0.68
H 0.48 -3.28 -1.01
H -0.21 0.17 -1.63
C -1.47 0.59 0.02
N 1.26 1.66 0.18
C -1.96 1.94 -0.07
C 1.66 -1.66 -1.50
H -3.07 -2.09 0.51
C -3.12 1.96 0.63
H 2.55 1.50 1.88
H 3.00 -0.72 -0.09
H 1.26 -1.36 -2.47
H -3.84 2.72 0.85
N 0.67 -2.35 -0.68
H 2.55 0.30 -1.45
O -1.01 -1.99 0.82
H -1.52 2.77 -0.60
C 2.47 2.00 0.90
H 1.04 -0.25 1.08
C 2.18 -0.43 -0.74
H 2.51 3.08 1.06
O -3.40 0.72 1.15
C -0.55 -1.61 -0.48
C -2.32 -1.53 1.09
H 2.48 -2.35 -1.69
C -2.37 -0.08 0.77

O=C(N[C@@H]1CC[C@@H]2CS[C@H]2C1)c1ncc2ccccc2n1, C16H17N3OS

Harmonic vibrations (cm^-1): 18, 29, 39, 61, 89, 120, 156, 174, 187, 231, 251, 270, 280, 331, 353, 380, 403, 413, 452, 469, 498, 508, 515, 528, 531, 554, 587, 648, 658, 674, 676, 760, 767, 791, 793, 804, 832, 837, 857, 886, 888, 908, 927, 957, 965, 968, 982, 990, 1003, 1011, 1031, 1041, 1062, 1090, 1126, 1136, 1144, 1147, 1158, 1165, 1198, 1202, 1229, 1238, 1248, 1264, 1272, 1292, 1312, 1325, 1328, 1336, 1355, 1369, 1379, 1396, 1405, 1412, 1413, 1436, 1486, 1492, 1492, 1496, 1502, 1527, 1550, 1610, 1630, 1667, 1757, 3010, 3023, 3031, 3036, 3048, 3066, 3072, 3085, 3100, 3103, 3146, 3153, 3181, 3193, 3207, 3217, 3611
Zero-point energy: 813.5 kJ/mol
Entropy at 298.15 K (vibrations below 60 cm^-1 counted as 60): 555.9 J/(mol K)
Rotational constants (GHz): 0.728, 0.119, 0.108

38
C16H17N3OS
C -3.03 1.02 -2.61
C -0.42 -0.22 -2.51
C -1.87 1.92 -2.26
C -2.82 -0.39 -2.07
H -2.64 -0.32 -0.99
H -1.75 1.98 -1.17
C 3.38 -0.87 5.22
H 1.28 -1.24 5.38
H -1.98 2.93 -2.64
C 2.11 -0.98 4.73
H -5.19 1.66 -2.72
H -1.49 -2.10 -2.36
H 3.57 -1.03 6.27
H 0.40 -0.60 -3.12
H -1.87 -1.17 -3.81
C 1.51 -0.34 0.73
H 0.28 1.80 -2.62
C 4.45 -0.53 4.36
H -3.09 0.92 -3.70
C -0.63 1.26 -2.89
H 5.05 -0.05 2.35
C 1.27 -0.11 -0.75
N 0.41 -0.67 1.47
H -0.64 -0.63 -0.40
S -4.61 -0.73 -2.25
C 4.24 -0.31 3.02
H -4.55 1.41 -1.07
H -0.72 1.32 -3.98
C 2.94 -0.42 2.49
H 5.45 -0.44 4.77
C -4.48 1.11 -2.11
N 2.74 -0.21 1.17
H -0.27 -1.13 3.35
C 1.87 -0.77 3.35
O 2.16 0.24 -1.51
N -0.00 -0.35 -1.13
C -1.67 -1.09 -2.74
C 0.60 -0.87 2.75